Computed enthalpies of homolysis of C=CCOC(=O)CC=C (gas phase, 298.15 K, from a machine-learned potential, ±0.02 eV):

bond: radicals formed | enthalpy of homolysis (eV)
C-H: [CH]=CCOC(=O)CC=C + [H] | 4.849
C-H: [CH]=CCC(=O)OCC=C + [H] | 4.828
C-H: C=[C]COC(=O)CC=C + [H] | 4.756
C-H: C=[C]CC(=O)OCC=C + [H] | 4.731
C-O: C=CC[O] + C=CC[C]=O | 4.333
C-C: [CH]=C + [CH2]OC(=O)CC=C | 4.314
C-C: [CH2]C(=O)OCC=C + [CH]=C | 4.177
C-H: C=C[CH]OC(=O)CC=C + [H] | 3.612
C-H: C=C[CH]C(=O)OCC=C + [H] | 3.600
C-C: C=CCO[C]=O + [CH2]C=C | 3.394
C-O: [CH2]C=C + C=CCC([O])=O | 3.214